## Isomers of C9H12N4O3S, computed (isolated molecules, 298.15 K, from a machine-learned potential, ±1.1 kJ/mol)

isomer	relative enthalpy (kJ/mol)
O=[N+]([O-])c1[nH]nnc1O[C@H]1CS[C@@H]2CCC[C@@H]21	0.0
O=[N+]([O-])c1[nH]nnc1O[C@H]1CS[C@H]2CCC[C@@H]12	2.4
O=[N+]([O-])c1[nH]nnc1O[C@H]1CS[C@@H]2CCC[C@H]21	30.9
O=[N+]([O-])c1[nH]nnc1O[C@H]1CS[C@H]2CCC[C@H]12	35.6